**Calculated geometry (isolated molecules, Å, at the energy minimum)**

**C1CN[C@@H]2NCN[C@H]3OCC[C@]23C1, C9H17N3O**

30
C1CN[C@@H]2NCN[C@H]3OCC[C@]23C1
O -2.59 0.48 0.34
H -0.65 -1.79 3.07
H -2.85 0.80 -1.67
H -0.59 0.98 2.27
C 0.90 -0.53 0.45
H 3.02 0.30 -1.91
C 2.33 0.47 -1.08
C -2.59 -0.03 -1.01
H -3.35 -0.81 -1.10
H -1.68 -1.26 0.88
H 0.31 2.04 0.31
H 1.38 -2.09 1.68
H 1.31 0.31 1.06
H 2.87 1.01 -0.29
C -1.47 -0.18 0.88
C 1.17 1.35 -1.56
N -1.06 0.09 2.22
H -0.83 1.99 -1.03
H 0.80 0.95 -2.50
H -0.82 -0.32 -2.31
H 1.57 2.35 -1.78
C -0.11 -0.99 2.56
H 2.64 -1.34 -0.21
H -1.15 -1.68 -1.24
H 0.62 -0.57 3.26
C -0.38 0.04 -0.17
C 0.00 1.46 -0.57
N 0.55 -1.60 1.37
N 1.85 -0.83 -0.59
C -1.16 -0.60 -1.32

Rotational constants (GHz): 1.129, 0.881, 0.619

**CCO[C@@H](O/N=C/c1snnc1O)Oc1nnno1, C7H8N6O5S**

27
CCO[C@@H](O/N=C/c1snnc1O)Oc1nnno1
H -0.78 0.53 -4.23
N 4.88 2.08 0.24
N 4.04 2.35 1.12
C -0.09 -0.46 -2.46
H -2.06 -0.16 -3.24
C 0.70 0.87 -0.67
C -0.38 -1.22 1.81
H 0.47 1.78 -0.11
O 2.02 0.93 -1.21
H -1.03 -1.21 -4.22
N -0.39 -0.24 0.98
N 2.76 1.96 0.78
H 0.93 -0.58 -2.81
H -2.15 0.56 1.30
H 0.46 -1.91 1.84
N -3.59 -0.96 3.59
H -0.35 -1.31 -1.82
O 4.16 1.45 -0.84
S -1.72 -2.55 3.89
C -1.51 -1.38 2.68
O -0.18 0.75 -1.68
C 2.93 1.44 -0.40
C -2.66 -0.60 2.68
O 0.76 -0.24 0.20
C -1.05 -0.31 -3.61
O -2.92 0.43 1.88
N -3.24 -1.97 4.31

Rotational constants (GHz): 0.517, 0.165, 0.137

**O=C1C[C@@H]([N+](=O)[O-])CN1S, C4H6N2O3S**

16
O=C1C[C@@H]([N+](=O)[O-])CN1S
H -1.34 2.90 -1.29
N -0.94 0.68 -0.86
C -0.85 0.36 0.56
H -0.46 -1.79 0.49
H -0.40 1.18 1.12
H 1.85 -0.04 -0.38
O 0.65 -1.89 2.55
C 0.09 -0.85 0.55
H -1.83 0.13 0.97
H 1.31 -1.54 -1.14
N 0.86 -0.93 1.83
O 0.36 0.45 -2.75
C 0.98 -0.63 -0.66
S -2.06 1.78 -1.47
C 0.14 0.21 -1.60
O 1.63 -0.01 2.07

Rotational constants (GHz): 2.444, 0.671, 0.582

**C=CC1(C=C)C[C@@H]1Cl, C7H9Cl**

17
C=CC1(C=C)C[C@@H]1Cl
H -0.32 0.47 2.23
C 1.03 -1.10 1.93
H 1.94 -0.47 -0.60
C -1.49 0.12 -0.29
H 1.16 -1.28 2.99
C 0.22 -0.13 1.50
H -2.17 0.55 0.43
H 1.58 -1.73 1.24
C -0.05 0.19 0.08
C -1.98 -0.42 -1.40
H 0.71 -0.38 -1.95
H -1.35 -0.88 -2.15
H -3.05 -0.42 -1.60
C 1.01 -0.07 -0.96
Cl 1.90 2.24 0.35
H 0.16 1.97 -1.24
C 0.71 1.34 -0.56

Rotational constants (GHz): 2.333, 1.315, 1.000

**CP(C)[C@@]1([Si](C)(C)C)NCC[C@H]1S(N)(=O)=O, C9H23N2O2PSSi**

39
CP(C)[C@@]1([Si](C)(C)C)NCC[C@H]1S(N)(=O)=O
H 2.48 -1.78 0.50
C 2.51 -1.31 -0.49
H 2.07 -0.99 -3.29
H -3.31 -2.01 -0.57
C 0.15 0.23 -0.19
C -0.88 1.99 -1.54
C -1.41 0.49 2.50
S -2.35 -0.30 -1.56
C -1.23 0.78 -0.68
C 1.35 -0.34 -2.78
H -1.68 -2.31 -0.90
O -1.79 -0.60 -2.84
H 0.61 -2.77 1.34
H 1.58 -0.22 3.55
H -0.17 3.18 0.10
C 1.58 0.23 2.56
H 0.87 3.27 -1.33
H -1.38 0.25 3.57
H -1.83 1.11 0.16
H -0.02 -2.42 2.95
H 1.83 0.61 -2.55
C 0.25 2.60 -0.73
Si 0.03 -0.34 1.66
P 0.83 -1.18 -1.24
H -0.53 1.67 -2.52
H -1.38 1.57 2.40
H 1.51 1.62 0.57
H 0.50 -0.19 -3.43
H 2.51 -0.05 2.07
H 1.58 1.32 2.71
H -1.12 -2.53 1.57
H -2.37 0.14 2.12
H 3.11 -1.95 -1.14
H 2.98 -0.33 -0.42
C -0.13 -2.19 1.88
O -3.65 0.28 -1.46
N 1.02 1.44 -0.29
H -1.73 2.66 -1.67
N -2.37 -1.64 -0.60

Rotational constants (GHz): 0.506, 0.372, 0.331

**COC(=O)/C=N/OC(=O)C[C@@H]1CO1, C7H9NO5**

22
COC(=O)/C=N/OC(=O)C[C@@H]1CO1
O -1.07 0.54 -1.26
H 1.34 -0.77 -2.69
C 0.32 -1.05 -2.43
O 1.89 0.61 4.03
C -1.68 -1.84 -3.85
O 0.72 -0.41 -0.22
H -0.17 1.60 5.28
C -0.07 2.32 4.47
C 1.09 0.80 3.15
H 2.03 -0.60 1.74
H -0.96 2.93 4.37
H 0.81 2.93 4.64
C -0.59 -0.90 -3.61
C -0.14 -0.20 -1.28
H -0.69 0.11 -4.01
H -1.83 -2.65 -3.16
O 0.05 1.62 3.22
H 0.35 -2.09 -2.11
H -2.54 -1.52 -4.42
C 1.21 0.11 1.84
N 0.39 0.36 0.91
O -0.46 -1.91 -4.61

Rotational constants (GHz): 3.156, 0.243, 0.230